Conformers (computed, gas phase, atoms numbered as in the SMILES, hydrogens last, ±0.1 kcal/mol)

CP(C)[C@@]1([N+](=O)[O-])C[C@H]1OC(=O)[C@@H]1Cc2ccccc2N1

{"conformer": "1", "shape": "C1-P2-C4-N5 51°; P2-C4-N5-O6 -4°; C8-C9-O10-C11 157°; C9-O10-C11-O12 6°; O10-C11-C13-C14 166°", "relative_energy_kcal_per_mol": 0.00}
{"conformer": "2", "shape": "C1-P2-C4-N5 58°; P2-C4-N5-O6 -77°; C8-C9-O10-C11 168°; C9-O10-C11-O12 7°; O10-C11-C13-C14 157°", "relative_energy_kcal_per_mol": 1.37}
{"conformer": "3", "shape": "C1-P2-C4-N5 -49°; P2-C4-N5-O6 -80°; C8-C9-O10-C11 162°; C9-O10-C11-O12 8°; O10-C11-C13-C14 165°", "relative_energy_kcal_per_mol": 1.38}
{"conformer": "4", "shape": "C1-P2-C4-N5 -67°; P2-C4-N5-O6 -100°; C8-C9-O10-C11 145°; C9-O10-C11-O12 1°; O10-C11-C13-C14 -58°", "relative_energy_kcal_per_mol": 2.57}

C=C(/C=C/[S@@](C)=O)[C@H]1CO1

{"conformer": "1", "shape": "C1-C2-C3-C4 176°; C3-C4-S5-C6 -118°; C1-C2-C8-C9 -77°", "relative_energy_kcal_per_mol": 0.00}
{"conformer": "2", "shape": "C1-C2-C3-C4 -176°; C3-C4-S5-C6 -118°; C1-C2-C8-C9 45°", "relative_energy_kcal_per_mol": 0.59}
{"conformer": "3", "shape": "C1-C2-C3-C4 174°; C3-C4-S5-C6 120°; C1-C2-C8-C9 -75°", "relative_energy_kcal_per_mol": 1.56}
{"conformer": "4", "shape": "C1-C2-C3-C4 -34°; C3-C4-S5-C6 -118°; C1-C2-C8-C9 -70°", "relative_energy_kcal_per_mol": 2.46}

C=C(/C=C\[S@@](C)=O)[C@H]1CO1

{"conformer": "1", "shape": "C1-C2-C3-C4 177°; C3-C4-S5-C6 106°; C1-C2-C8-C9 44°", "relative_energy_kcal_per_mol": 0.00}
{"conformer": "2", "shape": "C1-C2-C3-C4 45°; C3-C4-S5-C6 155°; C1-C2-C8-C9 -68°", "relative_energy_kcal_per_mol": 1.26}

CNc1cccc([C@@H](C)B(O)O)n1

{"conformer": "1", "shape": "C1-N2-C3-C4 15°; C6-C7-C8-C9 102°; C7-C8-B10-O11 -32°; C8-B10-O11-H25 4°; C8-B10-O12-H26 176°; hydrogen bond O11-H···N13 1.89 Å", "relative_energy_kcal_per_mol": 0.00}
{"conformer": "2", "shape": "C1-N2-C3-C4 168°; C6-C7-C8-C9 107°; C7-C8-B10-O11 149°; C8-B10-O11-H25 -5°; C8-B10-O12-H26 5°; hydrogen bond O12-H···N13 1.89 Å", "relative_energy_kcal_per_mol": 2.39}
{"conformer": "3", "shape": "C1-N2-C3-C4 16°; C6-C7-C8-C9 -69°; C7-C8-B10-O11 66°; C8-B10-O11-H25 -179°; C8-B10-O12-H26 -2°", "relative_energy_kcal_per_mol": 6.86}
{"conformer": "4", "shape": "C1-N2-C3-C4 -166°; C6-C7-C8-C9 106°; C7-C8-B10-O11 59°; C8-B10-O11-H25 -178°; C8-B10-O12-H26 -179°", "relative_energy_kcal_per_mol": 8.32}

CS[C@H]1CC[C@@H]([P@@](C)CS)CC1

{"conformer": "1", "shape": "C1-S2-C3-C4 71°; C5-C6-P7-C8 -167°; C6-P7-C9-S10 -49°; P7-C9-S10-H27 71°; S2 on C3 axial; P7 on C6 equatorial", "relative_energy_kcal_per_mol": 0.00}
{"conformer": "2", "shape": "C1-S2-C3-C4 167°; C5-C6-P7-C8 -168°; C6-P7-C9-S10 -47°; P7-C9-S10-H27 -66°; S2 on C3 axial; P7 on C6 equatorial", "relative_energy_kcal_per_mol": 0.08}
{"conformer": "3", "shape": "C1-S2-C3-C4 70°; C5-C6-P7-C8 -172°; C6-P7-C9-S10 -174°; P7-C9-S10-H27 -51°; S2 on C3 axial; P7 on C6 equatorial", "relative_energy_kcal_per_mol": 0.48}
{"conformer": "4", "shape": "C1-S2-C3-C4 168°; C5-C6-P7-C8 -56°; C6-P7-C9-S10 -179°; P7-C9-S10-H27 -49°; S2 on C3 axial; P7 on C6 equatorial", "relative_energy_kcal_per_mol": 0.79}
{"conformer": "5", "shape": "C1-S2-C3-C4 69°; C5-C6-P7-C8 -51°; C6-P7-C9-S10 -176°; P7-C9-S10-H27 68°; S2 on C3 axial; P7 on C6 equatorial", "relative_energy_kcal_per_mol": 1.94}

CS[C@H]1CC[C@H]([P@@](C)CS)CC1

{"conformer": "1", "shape": "C1-S2-C3-C4 67°; C5-C6-P7-C8 73°; C6-P7-C9-S10 -46°; P7-C9-S10-H27 -177°; S2 on C3 equatorial; P7 on C6 equatorial", "relative_energy_kcal_per_mol": 0.00}
{"conformer": "2", "shape": "C1-S2-C3-C4 68°; C5-C6-P7-C8 164°; C6-P7-C9-S10 73°; P7-C9-S10-H27 43°; S2 on C3 equatorial; P7 on C6 equatorial", "relative_energy_kcal_per_mol": 1.11}
{"conformer": "3", "shape": "C1-S2-C3-C4 170°; C5-C6-P7-C8 72°; C6-P7-C9-S10 93°; P7-C9-S10-H27 43°; S2 on C3 equatorial; P7 on C6 equatorial", "relative_energy_kcal_per_mol": 1.26}
{"conformer": "4", "shape": "C1-S2-C3-C4 166°; C5-C6-P7-C8 72°; C6-P7-C9-S10 -48°; P7-C9-S10-H27 71°; S2 on C3 axial; P7 on C6 axial", "relative_energy_kcal_per_mol": 1.47}
{"conformer": "5", "shape": "C1-S2-C3-C4 170°; C5-C6-P7-C8 65°; C6-P7-C9-S10 -179°; P7-C9-S10-H27 168°; S2 on C3 equatorial; P7 on C6 equatorial", "relative_energy_kcal_per_mol": 1.50}